Isomers of C16H21N (computed, isolated molecules, 298.15 K, from a machine-learned potential, ±1.1 kJ/mol)

| isomer | ΔH relative to the lowest isomer listed (kJ/mol) |
| --- | --- |
| C(=C/c1ccc2c(c1)CCCC2)/NC1CCC1 | 5.7 |
| C(=C\c1ccc2c(c1)CCCC2)/NC1CCC1 | 0.0 |